# Heats of reaction (calculated, isolated molecules, 298.15 K, machine-learned potential, ±2 kJ/mol)

| reaction | ΔH (kJ/mol) |
| --- | --- |
| NCCNC(=O)CF + methane, C → ethylamine, CCN + CNC(=O)CF | 25.4 |
| NCCNC(=O)CF + water, O → NCCN + O=C(O)CF | 48.1 |
| NCCNC(=O)CN + methane, C → ethylamine, CCN + NCCNC=O | 39.9 |
| NCCNC(=O)CN + water, O → glycine, NCC(=O)O + NCCN | 32.9 |